Calculated positions (Å), molecules relaxed and distorted. Atoms in the order of the SMILES, hydrogens last

C=C/C=C(/C(=O)C=O)[Si](C)(C)C

Relaxed:
26
positions
C -3.685 0.642 0.416
C -2.347 0.645 0.322
C -1.621 -0.533 -0.107
C -0.277 -0.668 -0.243
C 0.208 -1.947 -0.791
O 1.317 -2.074 -1.288
C -0.594 -3.253 -0.747
O -1.491 -3.506 0.016
Si 1.116 0.581 0.080
C 0.553 2.080 1.050
C 1.805 1.161 -1.552
C 2.418 -0.280 1.101
H -4.258 -0.243 0.172
H -4.228 1.516 0.741
H -1.796 1.537 0.573
H -2.257 -1.378 -0.349
H -0.189 -3.996 -1.454
H -0.067 2.759 0.466
H 1.449 2.634 1.343
H 0.019 1.816 1.964
H 2.226 0.328 -2.112
H 1.029 1.628 -2.162
H 2.591 1.902 -1.389
H 3.236 0.411 1.317
H 2.010 -0.618 2.054
H 2.831 -1.142 0.579

0.391 eV higher:
26
positions
C -3.696 0.693 0.407
C -2.334 0.643 0.333
C -1.604 -0.555 -0.128
C -0.271 -0.658 -0.255
C 0.207 -1.900 -0.799
O 1.321 -2.047 -1.275
C -0.571 -3.252 -0.719
O -1.511 -3.461 0.030
Si 1.106 0.605 0.101
C 0.544 2.051 1.040
C 1.829 1.169 -1.525
C 2.432 -0.256 1.130
H -4.237 -0.261 0.164
H -4.244 1.520 0.736
H -1.788 1.552 0.565
H -2.263 -1.380 -0.349
H -0.167 -3.986 -1.442
H -0.044 2.745 0.453
H 1.453 2.622 1.333
H 0.014 1.811 1.946
H 2.226 0.321 -2.158
H 1.032 1.662 -2.183
H 2.593 1.948 -1.402
H 3.248 0.388 1.323
H 2.033 -0.615 2.032
H 2.808 -1.151 0.608

C/N=C(\CO)CCF

Relaxed:
18
positions
C -0.752 -2.249 -0.890
N 0.359 -1.322 -0.732
C 0.225 -0.373 0.108
C -1.029 -0.155 0.935
O -0.930 0.873 1.892
C 1.358 0.610 0.240
C 1.146 1.831 -0.626
F -0.017 2.511 -0.230
H -0.996 -2.753 0.048
H -0.480 -3.004 -1.622
H -1.655 -1.741 -1.241
H -1.868 0.016 0.251
H -1.252 -1.068 1.485
H -0.839 1.704 1.418
H 2.265 0.118 -0.109
H 1.490 0.915 1.277
H 1.006 1.552 -1.668
H 1.969 2.537 -0.535

1.346 eV higher:
18
positions
C -0.744 -2.290 -0.900
N 0.332 -1.374 -0.675
C 0.336 -0.322 0.095
C -1.110 -0.154 0.966
O -0.929 0.890 1.849
C 1.384 0.624 0.269
C 1.117 1.785 -0.589
F 0.020 2.512 -0.195
H -1.049 -2.756 0.067
H -0.478 -3.012 -1.603
H -1.618 -1.773 -1.284
H -1.912 0.012 0.306
H -1.233 -1.077 1.514
H -0.809 1.641 1.419
H 2.271 0.089 -0.083
H 1.475 0.904 1.237
H 0.975 1.611 -1.665
H 1.948 2.494 -0.525

CN(CCC#N)C(=O)C[SiH3]

Relaxed:
22
positions
C 0.619 0.914 -1.617
N 0.656 0.259 -0.322
C 1.702 0.652 0.604
C 1.179 1.555 1.723
C 0.588 2.778 1.184
N 0.130 3.726 0.706
C -0.197 -0.715 0.088
O -0.096 -1.197 1.215
C -1.270 -1.205 -0.854
Si -2.139 -2.681 -0.074
H -0.296 0.660 -2.139
H 1.471 0.610 -2.229
H 0.645 1.994 -1.485
H 2.126 -0.240 1.060
H 2.476 1.164 0.036
H 1.990 1.823 2.400
H 0.426 1.011 2.291
H -0.850 -1.478 -1.824
H -1.992 -0.407 -1.043
H -3.129 -3.164 -1.062
H -2.855 -2.293 1.150
H -1.181 -3.766 0.192

1.797 eV higher:
22
positions
C 0.636 0.929 -1.567
N 0.736 0.249 -0.310
C 1.677 0.646 0.640
C 1.238 1.589 1.692
C 0.523 2.857 1.269
N 0.223 3.760 0.773
C -0.161 -0.666 0.091
O -0.139 -1.223 1.278
C -1.283 -1.297 -0.859
Si -2.121 -2.659 -0.049
H -0.272 0.631 -2.180
H 1.460 0.608 -2.268
H 0.580 2.019 -1.455
H 2.164 -0.246 1.019
H 2.460 1.207 0.041
H 1.939 1.740 2.409
H 0.398 1.033 2.294
H -0.843 -1.546 -1.843
H -1.958 -0.428 -1.041
H -3.094 -3.112 -1.050
H -2.861 -2.288 1.174
H -1.161 -3.713 0.151

C#C[C@H]1CC[C@@H]1SC

0.226 eV higher:
18
positions
C -0.135 2.126 -1.965
C -0.472 1.347 -1.107
C -0.857 0.374 -0.101
C -1.848 -0.754 -0.490
C -1.028 -1.719 0.395
C 0.158 -0.744 0.275
S 1.181 -0.567 1.730
C 2.417 0.661 1.169
H 0.155 2.818 -2.715
H -1.188 0.871 0.811
H -1.754 -0.999 -1.545
H -2.893 -0.596 -0.242
H -0.872 -2.735 0.043
H -1.409 -1.742 1.415
H 0.778 -0.985 -0.589
H 2.905 0.244 0.252
H 1.857 1.565 0.820
H 3.061 0.853 1.909

Relaxed:
18
positions
C -0.135 2.126 -1.965
C -0.472 1.347 -1.107
C -0.857 0.374 -0.101
C -1.848 -0.754 -0.490
C -1.028 -1.719 0.395
C 0.158 -0.744 0.275
S 1.181 -0.567 1.730
C 2.361 0.644 1.104
H 0.155 2.818 -2.715
H -1.188 0.871 0.811
H -1.754 -0.999 -1.545
H -2.893 -0.596 -0.242
H -0.872 -2.735 0.043
H -1.409 -1.742 1.415
H 0.778 -0.985 -0.589
H 2.905 0.244 0.252
H 1.857 1.565 0.820
H 3.061 0.853 1.909

C=CC(C)=S

Relaxed:
11
positions
C 0.921 -1.349 0.319
C 0.187 -0.476 1.023
C -0.533 0.652 0.435
C -0.457 0.851 -1.051
S -1.390 1.656 1.394
H 1.433 -2.162 0.812
H 1.030 -1.273 -0.753
H 0.098 -0.577 2.096
H -0.837 -0.030 -1.570
H -1.034 1.720 -1.344
H 0.581 0.987 -1.359

1.916 eV higher:
11
positions
C 0.921 -1.349 0.319
C 0.187 -0.476 1.023
C -0.533 0.652 0.435
C -0.283 0.590 -0.963
S -1.390 1.656 1.394
H 1.433 -2.162 0.812
H 1.030 -1.273 -0.753
H 0.098 -0.577 2.096
H -0.837 -0.030 -1.570
H -1.034 1.720 -1.344
H 0.581 0.987 -1.359

OC[C@H](CBr)C1CC1

1.101 eV higher:
19
positions
O -0.368 -0.681 -2.731
C -0.654 -0.694 -1.390
C 0.209 0.045 -0.459
C 1.570 -0.612 -0.580
Br 1.504 -2.545 -0.276
C -0.305 0.059 0.956
C 0.204 1.099 1.912
C -1.206 1.178 1.393
H 0.132 -1.497 -2.798
H -1.704 0.082 -1.419
H -1.143 -1.537 -1.007
H 0.373 1.084 -0.775
H 2.263 -0.229 0.162
H 1.985 -0.499 -1.575
H -0.510 -0.916 1.376
H 0.914 1.818 1.531
H 0.352 0.816 2.942
H -2.012 0.951 2.075
H -1.427 1.948 0.669

Relaxed:
19
positions
O -0.368 -0.681 -2.731
C -0.830 -0.565 -1.395
C 0.209 0.045 -0.459
C 1.570 -0.612 -0.580
Br 1.504 -2.545 -0.276
C -0.305 0.059 0.956
C 0.204 1.099 1.912
C -1.206 1.178 1.393
H 0.132 -1.497 -2.798
H -1.704 0.082 -1.419
H -1.143 -1.537 -1.007
H 0.373 1.084 -0.775
H 2.263 -0.229 0.162
H 1.985 -0.499 -1.575
H -0.510 -0.916 1.376
H 0.914 1.818 1.531
H 0.352 0.816 2.942
H -2.012 0.951 2.075
H -1.427 1.948 0.669

NCC[C@](N)(O)CO

Relaxed:
20
positions
N 1.103 0.047 -1.897
C 0.169 -0.949 -1.341
C -0.922 -0.251 -0.540
C -0.558 0.074 0.913
N -0.599 -1.135 1.686
O -1.516 1.007 1.418
C 0.829 0.690 1.063
O 0.933 1.884 0.316
H 0.682 0.484 -2.708
H 1.945 -0.405 -2.228
H 0.727 -1.618 -0.688
H -0.285 -1.563 -2.123
H -1.192 0.679 -1.044
H -1.825 -0.864 -0.513
H -1.539 -1.511 1.671
H -0.384 -0.926 2.653
H -1.264 1.867 1.063
H 0.975 0.941 2.114
H 1.594 -0.031 0.769
H 1.125 1.578 -0.585

3.609 eV higher:
20
positions
N 1.059 0.033 -1.816
C 0.087 -0.903 -1.349
C -0.772 -0.247 -0.635
C -0.545 0.093 0.859
N -0.489 -1.073 1.772
O -1.520 0.993 1.405
C 0.822 0.695 1.080
O 0.903 1.933 0.302
H 0.710 0.493 -2.789
H 1.938 -0.362 -2.365
H 0.747 -1.679 -0.659
H -0.336 -1.543 -2.077
H -1.138 0.655 -1.112
H -1.727 -0.711 -0.542
H -1.508 -1.531 1.768
H -0.241 -0.932 2.666
H -1.133 2.032 1.038
H 1.022 0.950 2.078
H 1.505 0.050 0.713
H 1.005 1.575 -0.645

O=S(=O)(O)O[C@H]1CCC[C@@H](O)C1

Relaxed:
24
positions
O 2.052 -2.096 1.397
S 2.668 -0.825 1.423
O 4.053 -0.637 1.211
O 2.282 -0.215 2.832
O 1.951 0.144 0.434
C 0.492 0.058 0.344
C -0.028 1.471 0.207
C -1.542 1.445 0.012
C -1.937 0.579 -1.179
C -1.390 -0.827 -1.032
O -1.754 -1.546 -2.199
C 0.122 -0.801 -0.847
H 2.879 0.522 3.014
H 0.123 -0.389 1.268
H 0.453 1.934 -0.658
H 0.243 2.051 1.089
H -1.912 2.460 -0.124
H -2.017 1.058 0.919
H -3.020 0.534 -1.287
H -1.534 1.002 -2.103
H -1.849 -1.293 -0.150
H -1.422 -2.442 -2.119
H 0.578 -0.378 -1.746
H 0.512 -1.810 -0.706

4.949 eV higher:
24
positions
O 2.044 -2.192 1.486
S 2.640 -0.834 1.487
O 4.002 -0.564 1.183
O 2.294 -0.098 2.900
O 1.946 0.140 0.482
C 0.430 0.049 0.243
C 0.088 1.413 0.063
C -1.604 1.361 -0.051
C -1.959 0.566 -1.098
C -1.464 -0.827 -0.973
O -1.742 -1.551 -2.093
C 0.152 -0.579 -0.975
H 2.744 0.721 3.099
H 0.183 -0.332 1.192
H 0.557 2.018 -0.721
H 0.117 1.929 1.172
H -2.039 2.296 -0.279
H -2.068 1.097 0.964
H -3.036 0.475 -1.413
H -1.544 0.951 -2.156
H -1.828 -1.291 -0.070
H -1.539 -2.611 -2.134
H 0.432 -0.212 -1.791
H 0.554 -1.842 -0.675